Enthalpies of isomers (computed, gas phase, 298.15 K)

C10H16N4O (±1 kJ/mol)

{"isomer": "C1C[C@H]2Cc3nnoc3CC[C@@H]2NCN1", "enthalpy_above_the_lowest_of_these_kj_per_mol": 3.5}
{"isomer": "C1C[C@H]2Cc3nnoc3CC[C@H]2NCN1", "enthalpy_above_the_lowest_of_these_kj_per_mol": 0.0}

C6H15N3O (±1.9 kJ/mol)

{"isomer": "CN(C)N1CCN(O)CC1", "enthalpy_above_the_lowest_of_these_kj_per_mol": 364.2}
{"isomer": "CON1CCN(CN)CC1", "enthalpy_above_the_lowest_of_these_kj_per_mol": 288.6}
{"isomer": "CN(C)[C@H]1CN(N)CCO1", "enthalpy_above_the_lowest_of_these_kj_per_mol": 242.7}
{"isomer": "CN(C)N1CCO[C@H](N)C1", "enthalpy_above_the_lowest_of_these_kj_per_mol": 229.8}
{"isomer": "CN(C)CC(=N)OCCN", "enthalpy_above_the_lowest_of_these_kj_per_mol": 148.5}
{"isomer": "NC[C@H]1CN(CN)CCO1", "enthalpy_above_the_lowest_of_these_kj_per_mol": 141.1}
{"isomer": "NCN1CCN(CO)CC1", "enthalpy_above_the_lowest_of_these_kj_per_mol": 139.0}
{"isomer": "CCNC(=O)[C@H](N)N(C)C", "enthalpy_above_the_lowest_of_these_kj_per_mol": 54.8}
{"isomer": "CC[C@H](N)C(=O)NCCN", "enthalpy_above_the_lowest_of_these_kj_per_mol": 23.5}
{"isomer": "CCCNC(=O)[C@H](N)CN", "enthalpy_above_the_lowest_of_these_kj_per_mol": 12.2}
{"isomer": "CC(C)[C@H](N)C(=O)NCN", "enthalpy_above_the_lowest_of_these_kj_per_mol": 6.3}
{"isomer": "CC(C)CNC(=O)C(N)N", "enthalpy_above_the_lowest_of_these_kj_per_mol": 0.0}

C5H14N2Si (±0.8 kJ/mol)

{"isomer": "CN(/C=C\\CN)C[SiH3]", "enthalpy_above_the_lowest_of_these_kj_per_mol": 15.9}
{"isomer": "CN(/C=C/CN)C[SiH3]", "enthalpy_above_the_lowest_of_these_kj_per_mol": 0.0}

C9H14F2O (±2 kJ/mol)

{"isomer": "C=C[C@@H](C[C@@H](C=C)C(F)F)OC", "enthalpy_above_the_lowest_of_these_kj_per_mol": 200.5}
{"isomer": "FC(F)[C@@H]1CC[C@@H]([C@H]2CO2)CC1", "enthalpy_above_the_lowest_of_these_kj_per_mol": 117.1}
{"isomer": "CC(=O)[C@@H]1CC[C@@H](C(F)F)CC1", "enthalpy_above_the_lowest_of_these_kj_per_mol": 0.0}

C5H9NO2SSi (±0.8 kJ/mol)

{"isomer": "C=C[C@H]([SiH3])S/C=C/[N+](=O)[O-]", "enthalpy_above_the_lowest_of_these_kj_per_mol": 2.9}
{"isomer": "C=C[C@H]([SiH3])S/C=C\\[N+](=O)[O-]", "enthalpy_above_the_lowest_of_these_kj_per_mol": 0.0}

C12H11NO2 (±1 kJ/mol)

{"isomer": "C=C(C#N)CO/C=C/Oc1ccccc1", "enthalpy_above_the_lowest_of_these_kj_per_mol": 6.6}
{"isomer": "C=C(C#N)CO/C=C\\Oc1ccccc1", "enthalpy_above_the_lowest_of_these_kj_per_mol": 0.0}

C11H14OS (±1 kJ/mol)

{"isomer": "C[S@](=O)[C@@H]1CC[C@@H]1c1ccccc1", "enthalpy_above_the_lowest_of_these_kj_per_mol": 16.0}
{"isomer": "C[S@](=O)[C@H]1CC[C@H]1c1ccccc1", "enthalpy_above_the_lowest_of_these_kj_per_mol": 11.3}
{"isomer": "C[S@](=O)[C@H]1CC[C@@H]1c1ccccc1", "enthalpy_above_the_lowest_of_these_kj_per_mol": 3.0}
{"isomer": "C[S@](=O)[C@@H]1CC[C@H]1c1ccccc1", "enthalpy_above_the_lowest_of_these_kj_per_mol": 0.0}

C11H16O2S (±1 kJ/mol)

{"isomer": "C[S@](=O)[C@H](CO)CCc1ccccc1", "enthalpy_above_the_lowest_of_these_kj_per_mol": 6.2}
{"isomer": "C[S@](=O)[C@@H](CO)CCc1ccccc1", "enthalpy_above_the_lowest_of_these_kj_per_mol": 0.0}